Tautomeric equilibria, computed (gas phase, 298.15 K, ±3 kJ/mol)

tautomer A: tautomer B, ΔH (A to B) (kJ/mol), ΔG (A to B) (kJ/mol)
N#Cc1ccc(C2C(=O)NC(=O)C2C2CC2)cc1: N#Cc1ccc(C2C(O)=NC(O)=C2C2CC2)cc1, 128, 127
N#Cc1ccc(C2C(=O)NC(=O)C2C2CC2)cc1: N#Cc1ccc(C2C(=O)NC(O)=C2C2CC2)cc1, 86, 83
N#Cc1ccc(C2C(=O)NC(=O)C2C2CC2)cc1: N#Cc1ccc(C2=C(O)NC(=O)C2C2CC2)cc1, 78, 78
N#Cc1ccc(C2C(=O)NC(=O)C2C2CC2)cc1: N#Cc1ccc(C2C(=O)N=C(O)C2C2CC2)cc1, 66, 66